Computed positions (Å), relaxed molecules. Atoms in the order of the SMILES, hydrogens last

C1: at (-0.050, 1.474, 1.918)
C2: at (-0.772, 1.506, 0.578)
C3: at (-0.701, 2.900, -0.034)
C4: at (-0.194, 0.487, -0.403)
C5: at (-0.250, -0.947, 0.088)
O6: at (-1.586, -1.226, 0.477)
C7: at (0.159, -1.956, -0.978)
O8: at (-0.038, -3.275, -0.487)
C9: at (1.561, -1.786, -1.526)
Cl10: at (2.790, -2.017, -0.242)
H11: at (-0.176, 0.517, 2.422)
H12: at (1.020, 1.651, 1.785)
H13: at (-0.436, 2.250, 2.580)
H14: at (-1.820, 1.249, 0.745)
H15: at (0.337, 3.186, -0.215)
H16: at (-1.139, 3.642, 0.634)
H17: at (-1.232, 2.944, -0.985)
H18: at (0.849, 0.752, -0.600)
H19: at (-0.737, 0.553, -1.350)
H20: at (0.420, -1.069, 0.947)
H21: at (-1.644, -2.182, 0.573)
H22: at (-0.531, -1.853, -1.819)
H23: at (0.693, -3.467, 0.110)
H24: at (1.761, -2.537, -2.282)
H25: at (1.713, -0.794, -1.938)

Bonds of each atom but hydrogen, with their lengths:
C1: C2 1.522, H11 1.089, H12 1.093, H13 1.091
C2: C1 1.522, C3 1.524, C4 1.528, H14 1.092
C3: C2 1.524, H15 1.092, H16 1.090, H17 1.090
C4: C2 1.528, C5 1.517, H18 1.094, H19 1.094
C5: C4 1.517, O6 1.419, C7 1.524, H20 1.096
O6: C5 1.419, H21 0.963
C7: C5 1.524, O8 1.421, C9 1.515, H22 1.093
O8: C7 1.421, H23 0.963
C9: C7 1.515, Cl10 1.792, H24 1.084, H25 1.085
Cl10: C9 1.792

SMILES: CC(C)C[C@@H](O)[C@H](O)CCl


C1: at (0.174, -1.759, 2.117)
C2: at (-0.949, -1.049, 2.294)
C3: at (-1.932, -1.432, 3.363)
C4: at (-1.260, 0.125, 1.462)
C5: at (-2.374, 0.851, 1.634)
C6: at (-0.279, 0.547, 0.410)
O7: at (-0.255, -0.432, -0.622)
C8: at (0.634, -0.219, -1.617)
C9: at (1.480, 0.808, -1.750)
C10: at (2.393, 0.895, -2.911)
C11: at (1.915, 1.219, -4.260)
O12: at (2.270, -0.121, -3.905)
H13: at (0.390, -2.610, 2.747)
H14: at (0.886, -1.529, 1.338)
H15: at (-2.076, -0.620, 4.077)
H16: at (-1.582, -2.307, 3.905)
H17: at (-2.907, -1.664, 2.932)
H18: at (-2.574, 1.712, 1.010)
H19: at (-3.106, 0.610, 2.390)
H20: at (-0.570, 1.511, -0.013)
H21: at (0.726, 0.647, 0.833)
H22: at (0.602, -1.010, -2.351)
H23: at (1.539, 1.607, -1.024)
H24: at (3.423, 1.152, -2.682)
H25: at (2.580, 1.689, -4.973)
H26: at (0.854, 1.383, -4.401)

Bonds of each atom but hydrogen, with their lengths:
C1: C2 1.340, H13 1.081, H14 1.080
C2: C1 1.340, C3 1.502, C4 1.472
C3: C2 1.502, H15 1.091, H16 1.087, H17 1.091
C4: C2 1.472, C5 1.341, C6 1.499
C5: C4 1.341, H18 1.082, H19 1.080
C6: C4 1.499, O7 1.423, H20 1.092, H21 1.095
O7: C6 1.423, C8 1.351
C8: O7 1.351, C9 1.337, H22 1.080
C9: C8 1.337, C10 1.480, H23 1.081
C10: C9 1.480, C11 1.467, O12 1.427, H24 1.086
C11: C10 1.467, O12 1.431, H25 1.082, H26 1.083
O12: C10 1.427, C11 1.431

Double bonds: C1=C2, C4=C5, C8=C9

SMILES: C=C(C)C(=C)CO/C=C/[C@@H]1CO1


C1: at (2.275, -0.661, -1.404)
P2: at (1.359, -1.989, -0.535)
C3: at (-0.099, -2.147, -1.631)
C4: at (0.584, -0.991, 0.873)
C5: at (1.676, -0.891, 1.902)
O6: at (2.330, 0.104, 2.105)
C7: at (0.037, 0.323, 0.453)
C8: at (-1.254, 0.555, 0.219)
S9: at (-1.753, 2.135, -0.421)
C10: at (-2.686, 2.646, 1.030)
O11: at (-0.547, 2.989, -0.478)
H12: at (2.785, -1.103, -2.260)
H13: at (1.626, 0.142, -1.753)
H14: at (3.032, -0.242, -0.740)
H15: at (-0.574, -1.185, -1.830)
H16: at (0.233, -2.581, -2.575)
H17: at (-0.824, -2.828, -1.187)
H18: at (-0.193, -1.656, 1.261)
H19: at (1.886, -1.828, 2.446)
H20: at (0.736, 1.140, 0.307)
H21: at (-2.038, -0.187, 0.324)
H22: at (-3.097, 3.628, 0.812)
H23: at (-2.000, 2.691, 1.872)
H24: at (-3.490, 1.935, 1.212)

Bonds of each atom but hydrogen, with their lengths:
C1: P2 1.832, H12 1.090, H13 1.090, H14 1.091
P2: C1 1.832, C3 1.831, C4 1.892
C3: P2 1.831, H15 1.091, H16 1.091, H17 1.089
C4: P2 1.892, C5 1.504, C7 1.484, H18 1.094
C5: C4 1.504, O6 1.208, H19 1.104
O6: C5 1.208
C7: C4 1.484, C8 1.332, H20 1.085
C8: C7 1.332, S9 1.776, H21 1.085
S9: C8 1.776, C10 1.799, O11 1.479
C10: S9 1.799, H22 1.087, H23 1.087, H24 1.089
O11: S9 1.479

Double bonds: C5=O6, C7=C8, S9=O11

SMILES: CP(C)[C@@H](C=O)/C=C/[S@@](C)=O


N1: at (-2.704, 0.975, 2.809)
C2: at (-1.940, 0.115, 2.922)
C3: at (-0.957, -0.968, 3.010)
C4: at (-0.231, -1.134, 1.678)
Br5: at (1.167, -2.474, 1.940)
C6: at (-1.155, -1.543, 0.547)
C7: at (-0.475, -1.610, -0.823)
C8: at (0.176, -0.307, -1.197)
C9: at (-0.605, 0.809, -1.510)
C10: at (-0.019, 2.028, -1.812)
C11: at (1.373, 2.145, -1.804)
C12: at (1.988, 3.403, -2.114)
N13: at (2.486, 4.419, -2.363)
C14: at (2.166, 1.040, -1.495)
C15: at (1.564, -0.174, -1.194)
H16: at (-0.249, -0.737, 3.804)
H17: at (-1.470, -1.893, 3.278)
H18: at (0.309, -0.223, 1.431)
H19: at (-1.960, -0.802, 0.512)
H20: at (-1.610, -2.506, 0.785)
H21: at (0.269, -2.405, -0.823)
H22: at (-1.231, -1.870, -1.565)
H23: at (-1.683, 0.723, -1.518)
H24: at (-0.627, 2.887, -2.055)
H25: at (3.242, 1.137, -1.493)
H26: at (2.178, -1.030, -0.948)

Bonds of each atom but hydrogen, with their lengths:
N1: C2 1.156
C2: N1 1.156, C3 1.465
C3: C2 1.465, C4 1.526, H16 1.089, H17 1.091
C4: C3 1.526, Br5 1.954, C6 1.517, H18 1.087
Br5: C4 1.954
C6: C4 1.517, C7 1.531, H19 1.095, H20 1.091
C7: C6 1.531, C8 1.504, H21 1.089, H22 1.091
C8: C7 1.504, C9 1.398, C15 1.394
C9: C8 1.398, C10 1.386, H23 1.081
C10: C9 1.386, C11 1.397, H24 1.080
C11: C10 1.397, C12 1.434, C14 1.395
C12: C11 1.434, N13 1.159
N13: C12 1.159
C14: C11 1.395, C15 1.388, H25 1.080
C15: C8 1.394, C14 1.388, H26 1.082

Triple bonds: N1#C2, C12#N13
Aromatic bonds: C8:C9, C8:C15, C9:C10, C10:C11, C11:C14, C14:C15

SMILES: N#CC[C@@H](Br)CCc1ccc(C#N)cc1